Bond strengths, computed (gas phase, 298.15 K, ±0.5 kcal/mol)

CC(=O)NCC(N)c1ccco1:

bond: radicals formed; bond dissociation enthalpy (kcal/mol)
C-C: methyl radical, [CH3] + NC(CN[C]=O)c1ccco1; 88.4
C-N: acetyl radical, C[C]=O + [NH]CC(N)c1ccco1; 96.6
C-N: CC([NH])=O + [CH2]C(N)c1ccco1; 98.3
C-C: [CH2]NC(C)=O + N[CH]c1ccco1; 65.3
C-N: CC(=O)NC[CH]c1ccco1 + amino radical, [NH2]; 73.5
C-C: CC(=O)NC[CH]N + [c]1ccco1; 104.2
C-H: [CH2]C(=O)NCC(N)c1ccco1 + hydrogen atom, [H]; 98.7
N-H: CC(=O)[N]CC(N)c1ccco1 + hydrogen atom, [H]; 108.1
C-H: CC(=O)N[CH]C(N)c1ccco1 + hydrogen atom, [H]; 93.2
C-H: CC(=O)NC[C](N)c1ccco1 + hydrogen atom, [H]; 78.5
N-H: CC(=O)NCC([NH])c1ccco1 + hydrogen atom, [H]; 101.5
C-H: CC(=O)NCC(N)c1[c]cco1 + hydrogen atom, [H]; 120.4
C-H: CC(=O)NCC(N)c1c[c]co1 + hydrogen atom, [H]; 119.7
C-H: CC(=O)NCC(N)c1cc[c]o1 + hydrogen atom, [H]; 119.7

CC(=O)NCCN:

C-C: methyl radical, [CH3] + NCCN[C]=O; 88.1
C-N: acetyl radical, C[C]=O + [NH]CCN; 96.8
C-N: CC([NH])=O + [CH2]CN; 97.7
C-C: [CH2]NC(C)=O + [CH2]N; 77.8
C-N: [CH2]CNC(C)=O + amino radical, [NH2]; 87.9
C-H: [CH2]C(=O)NCCN + hydrogen atom, [H]; 98.5
N-H: CC(=O)[N]CCN + hydrogen atom, [H]; 107.6
C-H: CC(=O)N[CH]CN + hydrogen atom, [H]; 92.3
C-H: CC(=O)NC[CH]N + hydrogen atom, [H]; 91.3
N-H: CC(=O)NCC[NH] + hydrogen atom, [H]; 99.9

CC(=O)OC(N)C[SiH3]:

C-C: methyl radical, [CH3] + NC(C[SiH3])O[C]=O; 93.0
C-O: acetyl radical, C[C]=O + NC([O])C[SiH3]; 100.2
C-O: CC([O])=O + N[CH]C[SiH3]; 88.5
C-N: CC(=O)O[CH]C[SiH3] + amino radical, [NH2]; 90.6
C-C: CC(=O)O[CH]N + [CH2][SiH3]; 86.9
C-Si: [CH2]C(N)OC(C)=O + [SiH3]; 87.0
C-H: [CH2]C(=O)OC(N)C[SiH3] + hydrogen atom, [H]; 98.8
C-H: CC(=O)O[C](N)C[SiH3] + hydrogen atom, [H]; 95.8
N-H: CC(=O)OC([NH])C[SiH3] + hydrogen atom, [H]; 104.1
C-H: CC(=O)OC(N)[CH][SiH3] + hydrogen atom, [H]; 98.2
Si-H: CC(=O)OC(N)C[SiH2] + hydrogen atom, [H]; 92.8

CC(=O)OCC(C)N:

C-C: methyl radical, [CH3] + CC(N)CO[C]=O; 94.0
C-O: acetyl radical, C[C]=O + CC(N)C[O]; 99.7
C-O: CC([O])=O + [CH2]C(C)N; 90.4
C-C: [CH2]OC(C)=O + C[CH]N; 83.5
C-C: CC(=O)OC[CH]N + methyl radical, [CH3]; 81.1
C-N: C[CH]COC(C)=O + amino radical, [NH2]; 87.2
C-H: [CH2]C(=O)OCC(C)N + hydrogen atom, [H]; 98.5
C-H: CC(=O)O[CH]C(C)N + hydrogen atom, [H]; 98.8
C-H: C[C](N)COC(C)=O + hydrogen atom, [H]; 91.6
C-H: [CH2]C(N)COC(C)=O + hydrogen atom, [H]; 102.5
N-H: CC(=O)OCC(C)[NH] + hydrogen atom, [H]; 101.2

CC(=O)OCC(N)CO:

C-C: methyl radical, [CH3] + NC(CO)CO[C]=O; 94.7
C-O: acetyl radical, C[C]=O + NC(C[O])CO; 99.2
C-O: CC([O])=O + [CH2]C(N)CO; 89.6
C-C: [CH2]OC(C)=O + N[CH]CO; 84.7
C-N: CC(=O)OC[CH]CO + amino radical, [NH2]; 87.3
C-C: CC(=O)OC[CH]N + [CH2]O; 79.7
C-O: [CH2]C(N)COC(C)=O + hydroxyl radical, [OH]; 96.9
C-H: [CH2]C(=O)OCC(N)CO + hydrogen atom, [H]; 98.6
C-H: CC(=O)O[CH]C(N)CO + hydrogen atom, [H]; 98.9
C-H: CC(=O)OC[C](N)CO + hydrogen atom, [H]; 89.2
N-H: CC(=O)OCC([NH])CO + hydrogen atom, [H]; 101.6
C-H: CC(=O)OCC(N)[CH]O + hydrogen atom, [H]; 94.2
O-H: CC(=O)OCC(N)C[O] + hydrogen atom, [H]; 107.1

CC(C)(C)C(N)CCCl:

C-C: methyl radical, [CH3] + C[C](C)C(N)CCCl; 86.5
C-C: tert-butyl radical, C[C](C)C + N[CH]CCCl; 78.2
C-N: CC(C)(C)[CH]CCCl + amino radical, [NH2]; 85.7
C-C: CC(C)(C)[CH]N + [CH2]CCl; 81.9
C-C: [CH2]C(N)C(C)(C)C + [CH2]Cl; 88.6
C-Cl: [CH2]CC(N)C(C)(C)C + chlorine atom, [Cl]; 85.0
C-H: [CH2]C(C)(C)C(N)CCCl + hydrogen atom, [H]; 102.3
C-H: CC(C)(C)[C](N)CCCl + hydrogen atom, [H]; 91.8
N-H: CC(C)(C)C([NH])CCCl + hydrogen atom, [H]; 100.2
C-H: CC(C)(C)C(N)[CH]CCl + hydrogen atom, [H]; 97.7
C-H: CC(C)(C)C(N)C[CH]Cl + hydrogen atom, [H]; 97.3